Computed electron affinities of radicals (isolated molecules, 298.15 K, ±0.019 eV):

radical: anion; electron affinity (eV)
[CH2]S(=O)NC(N)=O: [CH2-]S(=O)NC(N)=O; 2.563
CS(=O)[N]C(N)=O: CS(=O)[N-]C(N)=O; 3.034
CS(=O)NC([NH])=O: CS(=O)NC([NH-])=O; 3.347
C=C[C](Cl)C=O: C=C[C-](Cl)C=O; 2.168
[NH]C(C=O)C(=O)OCBr: [NH-]C(C=O)C(=O)OCBr; 1.925
N[C](C=O)C(=O)OCBr: N[C-](C=O)C(=O)OCBr; 2.331